Bond lengths and angles of CC(C)(C)c1cccnc1P(C)(C)=O (calculated, gas phase, atoms numbered as in the SMILES, hydrogens last)

bond     length (Å)
C1-C2    1.532
C2-C3    1.534
C2-C4    1.534
C2-C5    1.532
C5:C6    1.400
C6:C7    1.385
C7:C8    1.384
C8:N9    1.328
N9:C10   1.346
C10-P11  1.847
P11-C12  1.800
P11-C13  1.800
P11=O14  1.478
C10:C5   1.413

angle       value (degrees)
C1-C2-C3    107.0
C1-C2-C4    107.0
C1-C2-C5    111.5
C3-C2-C4    111.0
C3-C2-C5    110.1
C4-C2-C5    110.1
C2-C5-C6    119.6
C2-C5-C10   125.3
C6-C5-C10   115.1
C5-C6-C7    121.8
C6-C7-C8    118.2
C7-C8-N9    121.9
C8-N9-C10   119.9
N9-C10-P11  105.7